# Geometry (calculated, gas phase, Å, at the energy minimum)

## C[C@@]12CCCC[C@@H]1C[C@@H](CCO)CCO2, C13H24O2

39
C[C@@]12CCCC[C@@H]1C[C@@H](CCO)CCO2 C13H24O2
C 3.096 -0.704 0.276
H -0.179 -0.524 -2.989
H 2.621 1.522 1.537
O 3.440 1.138 1.855
C 0.587 -0.653 0.557
H 0.517 -0.017 1.442
H -2.984 -0.366 2.551
H 0.805 -1.660 0.933
H -1.497 -2.040 1.432
C -2.574 1.245 1.170
C -2.424 0.289 -1.758
H 3.110 -1.798 0.239
O -0.160 1.074 -1.668
C -1.849 -1.155 0.898
C -1.216 0.543 -0.859
C -0.783 -0.741 -0.129
H -2.763 -1.452 0.378
C 1.775 -0.198 -0.303
H 1.395 -1.719 -1.771
H -1.827 2.540 -0.405
H -3.302 -0.016 -1.193
H 3.921 -0.347 -0.344
H 4.312 -0.658 2.047
H -2.661 1.207 -2.295
H -2.713 2.052 1.890
H -0.586 1.905 0.658
H 1.798 0.895 -0.318
C 3.352 -0.272 1.710
H -1.316 0.157 2.529
C -1.517 1.651 0.146
C 1.617 -0.649 -1.751
H -2.215 -0.494 -2.486
C -2.179 -0.041 1.889
H 2.584 -0.677 2.376
C 0.525 0.150 -2.495
H -3.537 1.106 0.673
H -0.725 -1.537 -0.878
H 0.980 0.764 -3.271
H 2.569 -0.520 -2.270

Rotational constants (GHz): 0.851, 0.443, 0.360

## C[C@@]12CCCC[C@H]1C[C@H](CCO)CCO2, C13H24O2

39
C[C@@]12CCCC[C@H]1C[C@H](CCO)CCO2 C13H24O2
C 2.461 -2.330 -1.933
H 2.504 -1.354 -2.424
H -0.323 3.439 1.674
C 0.989 0.914 1.775
H 1.324 1.921 1.538
H 0.434 -2.667 -2.477
C -0.403 0.628 1.231
H -1.361 1.550 2.906
H -2.058 3.656 1.733
C 0.487 -0.270 -1.011
H 0.982 -1.816 0.389
C -0.466 0.690 -0.304
H 1.710 0.202 1.375
H -2.430 1.235 1.548
H -2.502 -0.866 0.742
H 4.149 -2.132 -0.976
C -1.433 1.596 1.818
O 3.239 -2.319 -0.741
H 2.844 -3.076 -2.634
C 0.413 -1.724 -0.536
C -1.025 -2.148 -0.241
C 1.034 -2.671 -1.561
H -1.963 -2.219 1.718
H 0.249 -0.235 -2.081
O -0.690 -0.690 1.731
C -1.269 3.027 1.317
H 1.013 -3.689 -1.166
H -1.489 0.413 -0.584
H 1.511 0.096 -0.912
H -2.295 2.787 -0.555
C -1.627 -1.464 1.009
C -0.270 2.123 -0.802
H 0.739 2.463 -0.553
H -1.123 4.094 -0.559
H 0.969 0.802 2.858
H -1.041 -3.230 -0.097
C -1.299 3.076 -0.206
H -1.648 -1.943 -1.117
H -0.338 2.127 -1.892

Rotational constants (GHz): 1.020, 0.382, 0.349

## [SiH3]CSSC[SiH3], C2H10S2Si2

16
[SiH3]CSSC[SiH3] C2H10S2Si2
H 4.219 0.771 1.111
Si 3.468 0.828 -0.156
H -4.034 -1.288 -1.354
H 1.083 0.947 -0.760
H -1.344 -1.962 -0.265
H -1.233 -0.352 -0.998
H 3.782 -0.363 -0.966
Si -3.490 -0.745 -0.095
H -3.866 0.675 0.031
H -4.037 -1.501 1.046
C 1.621 0.902 0.189
S -0.893 -0.276 1.382
S 1.105 -0.560 1.116
H 1.387 1.796 0.766
H 3.848 2.042 -0.902
C -1.617 -0.913 -0.145

Rotational constants (GHz): 4.528, 0.515, 0.487

## CC(C)(C)c1c(NN)nc(S)c2nnsc12, C9H13N5S2

29
CC(C)(C)c1c(NN)nc(S)c2nnsc12 C9H13N5S2
C -0.157 -2.716 -0.912
C -0.185 -0.089 0.134
H -1.278 2.225 -0.970
C -1.193 -2.320 -0.062
H -1.218 1.047 2.508
N -2.238 -3.122 0.323
N -3.064 -2.545 1.095
H 1.210 0.973 2.304
C -1.253 1.681 1.622
S -0.061 -4.318 -1.607
H -0.211 3.368 -0.150
H -2.235 1.602 1.157
H -1.136 2.713 1.955
C -0.123 1.358 0.643
H 1.812 1.107 -1.103
H 3.359 -1.003 -1.823
H -1.186 -4.754 -1.024
H 2.083 1.414 0.849
C 0.802 -0.626 -0.734
C -0.291 2.347 -0.523
H 2.140 -0.816 -2.857
N 0.806 -1.879 -1.232
C 1.181 1.610 1.419
H 1.206 2.649 1.751
C -1.198 -1.007 0.452
N 1.900 0.111 -1.127
S -2.622 -0.932 1.429
N 2.718 -0.312 -2.193
H 0.435 2.234 -1.326

Rotational constants (GHz): 0.534, 0.426, 0.251

## C=C/C=C(/B(O)O)C(C)=O, C6H9BO3

19
C=C/C=C(/B(O)O)C(C)=O C6H9BO3
H -2.941 1.312 -1.504
C -1.900 0.031 -0.188
C -0.595 0.599 -0.474
O 1.902 -0.832 1.638
C 0.916 -0.870 0.910
H -0.421 -2.297 -0.032
C -3.002 0.504 -0.787
H 2.991 0.508 0.951
H -1.996 -0.768 0.530
O 1.645 2.093 -1.414
C 0.632 0.269 0.000
H -3.979 0.096 -0.575
H -0.700 -2.023 1.693
B 1.839 1.207 -0.394
C 0.066 -2.117 0.923
O 3.034 1.165 0.240
H 2.430 2.625 -1.561
H 0.704 -2.954 1.189
H -0.624 1.453 -1.144

Rotational constants (GHz): 1.616, 1.022, 0.646

## C=C/C=C(\B(O)O)C(C)=O, C6H9BO3

19
C=C/C=C(\B(O)O)C(C)=O C6H9BO3
O 1.027 2.625 0.051
C 2.309 0.846 0.905
C 1.072 1.416 0.252
C -0.061 0.534 -0.139
H -1.414 -3.878 0.153
H 3.018 1.656 1.047
H 2.757 0.071 0.287
H 2.068 0.405 1.872
C -0.940 -1.828 -0.061
H 0.914 -1.125 0.720
H -1.851 -1.572 -0.578
O -2.319 0.422 -1.334
C -0.703 -3.086 0.337
C 0.029 -0.779 0.194
O -1.332 2.529 -1.127
B -1.283 1.199 -0.895
H -2.974 0.970 -1.773
H 0.211 -3.347 0.855
H -0.529 2.942 -0.768

Rotational constants (GHz): 1.566, 1.078, 0.641